Calculated binding of pairs of molecules (isolated molecules, best geometry found, against the relaxed molecules far apart, from a machine-learned potential, ±0.004 eV):

pair: binding energy (eV)
- ClCCC1CC1 with CC(C)=O: 0.228
- COC=O with CS: 0.150
- O=C[C@@H](O)CO with CCl: 0.201
- c1ccncc1 with S=C=S: 0.127
- CN(C=O)CCl with S: 0.183
- C#CB(O)O with CCl: 0.156
- N=CS with CBr: 0.173
- c1ccoc1 with O=C=O: 0.126